## Calculated reaction enthalpies from bond strengths (gas phase, 298.15 K, bond dissociation enthalpies in kJ/mol, ±2 kJ/mol)

COC(=O)CC=CC(=O)CC1CC1 + hydrogen peroxide (OO) → COC(=O)CO + O=C(C=CO)CC1CC1; broken C-C in COC(=O)CC=CC(=O)CC1CC1 405.5, O-O in hydrogen peroxide (OO) 209.5; formed C-O in COC(=O)CO 380.3, C-O in O=C(C=CO)CC1CC1 499.2; ΔH 615.0 - 879.5 = -264.5 kJ/mol

COC(=O)CC=CC(=O)CCO + methane (C) → ethane (CC) + O=C(O)CC=CC(=O)CCO; broken C-O in COC(=O)CC=CC(=O)CCO 372.2, C-H in methane (C) 438.0; formed C-C in ethane (CC) 376.5, O-H in O=C(O)CC=CC(=O)CCO 463.6; ΔH 810.2 - 840.1 = -29.9 kJ/mol

COC(=O)CC=CC(=O)CF + ammonia (N) → NC(=O)CC=CC(=O)CF + methanol (CO); broken C-O in COC(=O)CC=CC(=O)CF 420.6, N-H in ammonia (N) 448.6; formed C-N in NC(=O)CC=CC(=O)CF 421.6, O-H in methanol (CO) 438.1; ΔH 869.2 - 859.7 = 9.5 kJ/mol